Computed bond dissociation enthalpies (gas phase, 298.15 K, some bonds left out, ±2 kJ/mol):

COC(=O)c1ccc(P(C)(C)=O)cc1

bond: radicals formed; bond dissociation enthalpy (kJ/mol)
C-O: [CH3] (methyl radical) + CP(C)(=O)c1ccc(C([O])=O)cc1; 368.9
C-O: C[O] (methoxy radical) + CP(C)(=O)c1ccc([C]=O)cc1; 422.7
C-C: CO[C]=O + CP(C)(=O)c1cc[c]cc1; 449.6
C-P: COC(=O)c1cc[c]cc1 + C[P](C)=O; 405.3
C-P: COC(=O)c1ccc([P](C)=O)cc1 + [CH3] (methyl radical); 357.3
C-H: [CH2]OC(=O)c1ccc(P(C)(C)=O)cc1 + [H] (hydrogen atom); 415.6
C-H: COC(=O)c1[c]cc(P(C)(C)=O)cc1 + [H] (hydrogen atom); 475.8
C-H: COC(=O)c1c[c]c(P(C)(C)=O)cc1 + [H] (hydrogen atom); 481.5
C-H: [CH2]P(C)(=O)c1ccc(C(=O)OC)cc1 + [H] (hydrogen atom); 430.5

CC(C)(C)c1ccnc(C(C)(C)C)c1

C-C: [CH3] (methyl radical) + C[C](C)c1ccnc(C(C)(C)C)c1; 318.4
C-C: C[C](C)C (tert-butyl radical) + CC(C)(C)c1c[c]ccn1; 411.3
C-C: CC(C)(C)c1c[c]ncc1 + C[C](C)C (tert-butyl radical); 400.5
C-C: C[C](C)c1cc(C(C)(C)C)ccn1 + [CH3] (methyl radical); 319.0
C-H: [CH2]C(C)(C)c1ccnc(C(C)(C)C)c1 + [H] (hydrogen atom); 428.5
C-H: CC(C)(C)c1[c]cnc(C(C)(C)C)c1 + [H] (hydrogen atom); 470.1
C-H: CC(C)(C)c1c[c]nc(C(C)(C)C)c1 + [H] (hydrogen atom); 444.2
C-H: [CH2]C(C)(C)c1cc(C(C)(C)C)ccn1 + [H] (hydrogen atom); 426.9
C-H: CC(C)(C)c1[c]c(C(C)(C)C)ncc1 + [H] (hydrogen atom); 461.7

CC(=O)c1cc(C(=O)O)ccn1

C-C: [CH3] (methyl radical) + O=[C]c1cc(C(=O)O)ccn1; 372.3
C-C: C[C]=O (acetyl radical) + O=C(O)c1c[c]ncc1; 393.3
C-C: CC(=O)c1c[c]ccn1 + O=[C]O; 436.0
C-O: CC(=O)c1cc([C]=O)ccn1 + [OH] (hydroxyl radical); 462.5
C-H: [CH2]C(=O)c1cc(C(=O)O)ccn1 + [H] (hydrogen atom); 399.9
C-H: CC(=O)c1[c]c(C(=O)O)ccn1 + [H] (hydrogen atom); 486.8
O-H: CC(=O)c1cc(C([O])=O)ccn1 + [H] (hydrogen atom); 463.7
C-H: CC(=O)c1cc(C(=O)O)[c]cn1 + [H] (hydrogen atom); 482.2
C-H: CC(=O)c1cc(C(=O)O)c[c]n1 + [H] (hydrogen atom); 453.7

CCCCOO

C-C: [CH3] (methyl radical) + [CH2]CCOO; 373.9
C-C: [CH2]C (ethyl radical) + [CH2]COO; 374.1
C-O: [CH2]CCC + [O]O; 293.6
O-O: CCCC[O] + [OH] (hydroxyl radical); 183.8
C-H: [CH2]CCCOO + [H] (hydrogen atom); 425.4
C-H: C[CH]CCOO + [H] (hydrogen atom); 413.2
C-H: CC[CH]COO + [H] (hydrogen atom); 416.6
O-H: CCCCO[O] + [H] (hydrogen atom); 355.3

O=C(CCO)Nc1cccc(S)c1

C-C: O=[C]Nc1cccc(S)c1 + [CH2]CO; 378.3
C-C: [CH2]C(=O)Nc1cccc(S)c1 + [CH2]O; 357.0
C-O: [CH2]CC(=O)Nc1cccc(S)c1 + [OH] (hydroxyl radical); 405.8
C-N: O=[C]CCO + [NH]c1cccc(S)c1; 356.9
C-N: [NH]C(=O)CCO + Sc1c[c]ccc1; 465.5
C-S: O=C(CCO)Nc1c[c]ccc1 + [SH] (sulfanyl radical); 368.4
C-H: O=C([CH]CO)Nc1cccc(S)c1 + [H] (hydrogen atom); 400.2
C-H: O=C(C[CH]O)Nc1cccc(S)c1 + [H] (hydrogen atom); 394.4
O-H: [O]CCC(=O)Nc1cccc(S)c1 + [H] (hydrogen atom); 446.1
N-H: O=C(CCO)[N]c1cccc(S)c1 + [H] (hydrogen atom); 406.0
C-H: O=C(CCO)Nc1[c]ccc(S)c1 + [H] (hydrogen atom); 476.1
C-H: O=C(CCO)Nc1c[c]cc(S)c1 + [H] (hydrogen atom); 472.7
C-H: O=C(CCO)Nc1cc[c]c(S)c1 + [H] (hydrogen atom); 477.0
S-H: O=C(CCO)Nc1cccc([S])c1 + [H] (hydrogen atom); 341.9
C-H: O=C(CCO)Nc1[c]c(S)ccc1 + [H] (hydrogen atom); 473.2

COCC(=O)COC(C)=O

C-O: [CH3] (methyl radical) + CC(=O)OCC(=O)C[O]; 349.5
C-O: C[O] (methoxy radical) + [CH2]C(=O)COC(C)=O; 330.1
C-C: [CH2]OC + CC(=O)OC[C]=O; 335.6
C-C: COC[C]=O + [CH2]OC(C)=O; 344.0
C-O: [CH2]C(=O)COC + CC([O])=O; 338.8
C-O: COCC(=O)C[O] + C[C]=O (acetyl radical); 420.3
C-C: COCC(=O)CO[C]=O + [CH3] (methyl radical); 401.7
C-H: [CH2]OCC(=O)COC(C)=O + [H] (hydrogen atom); 406.4
C-H: CO[CH]C(=O)COC(C)=O + [H] (hydrogen atom); 358.5
C-H: COCC(=O)[CH]OC(C)=O + [H] (hydrogen atom); 377.7
C-H: [CH2]C(=O)OCC(=O)COC + [H] (hydrogen atom); 413.4

Sc1ccc(S)o1

C-S: [SH] (sulfanyl radical) + Sc1cc[c]o1; 394.0
S-H: [S]c1ccc(S)o1 + [H] (hydrogen atom); 298.5
C-H: Sc1[c]cc(S)o1 + [H] (hydrogen atom); 502.0

O=C(Oc1ccc2c(c1)NCCCC2)n1nnc(SC=NO)n1

C-O: O=[C]n1nnc(SC=NO)n1 + [O]c1ccc2c(c1)NCCCC2; 319.1
C-O: [O]C(=O)n1nnc(SC=NO)n1 + [c]1ccc2c(c1)NCCCC2; 434.6
C-N: O=[C]Oc1ccc2c(c1)NCCCC2 + ON=CSC1=N[N]N=N1; 360.7
C-S: O=C(Oc1ccc2c(c1)NCCCC2)n1n[c]nn1 + ON=C[S]; 375.7
C-S: O=C(Oc1ccc2c(c1)NCCCC2)n1nnc([S])n1 + [CH]=NO; 334.9
N-O: [N]=CSc1nnn(C(=O)Oc2ccc3c(c2)NCCCC3)n1 + [OH] (hydroxyl radical); 268.1
C-H: O=C(Oc1[c]cc2c(c1)NCCCC2)n1nnc(SC=NO)n1 + [H] (hydrogen atom); 480.4
C-H: O=C(Oc1c[c]c2c(c1)NCCCC2)n1nnc(SC=NO)n1 + [H] (hydrogen atom); 472.4
C-H: O=C(Oc1[c]c2c(cc1)CCCCN2)n1nnc(SC=NO)n1 + [H] (hydrogen atom); 475.8
N-H: O=C(Oc1ccc2c(c1)[N]CCCC2)n1nnc(SC=NO)n1 + [H] (hydrogen atom); 385.6
C-H: O=C(Oc1ccc2c(c1)N[CH]CCC2)n1nnc(SC=NO)n1 + [H] (hydrogen atom); 392.1
C-H: O=C(Oc1ccc2c(c1)NC[CH]CC2)n1nnc(SC=NO)n1 + [H] (hydrogen atom); 421.0
C-H: O=C(Oc1ccc2c(c1)NCC[CH]C2)n1nnc(SC=NO)n1 + [H] (hydrogen atom); 414.4
C-H: O=C(Oc1ccc2c(c1)NCCC[CH]2)n1nnc(SC=NO)n1 + [H] (hydrogen atom); 372.8
C-H: O=C(Oc1ccc2c(c1)NCCCC2)n1nnc(S[C]=NO)n1 + [H] (hydrogen atom); 447.0
O-H: [O]N=CSc1nnn(C(=O)Oc2ccc3c(c2)NCCCC3)n1 + [H] (hydrogen atom); 364.8